Enthalpies of isomers (computed, gas phase, 298.15 K, ±0.2 kcal/mol):

C7H13NOS

{"isomer": "C#CC[C@H](CN)C[S@@](C)=O", "enthalpy_above_the_lowest_of_these_kcal_per_mol": 0.0}
{"isomer": "C#CC[C@H](CN)C[S@](C)=O", "enthalpy_above_the_lowest_of_these_kcal_per_mol": 0.9}

C15H26N2O3

{"isomer": "CC(=O)N[C@H]1[C@H]2CCCN[C@@]23CCC[C@@H]3[C@@]1(O)[C@@H](C)O", "enthalpy_above_the_lowest_of_these_kcal_per_mol": 30.6}
{"isomer": "CC(=O)N[C@H]1[C@H]2CCCN[C@@]23CCC[C@@H]3[C@]1(O)[C@H](C)O", "enthalpy_above_the_lowest_of_these_kcal_per_mol": 31.5}
{"isomer": "CC(=O)N[C@H]1[C@@H]2CCCN[C@]23CCC[C@@H]3[C@@]1(O)[C@@H](C)O", "enthalpy_above_the_lowest_of_these_kcal_per_mol": 0.0}
{"isomer": "CC(=O)N[C@H]1[C@@H]2CCCN[C@]23CCC[C@@H]3[C@]1(O)[C@@H](C)O", "enthalpy_above_the_lowest_of_these_kcal_per_mol": 2.8}

C10H15NO2

{"isomer": "CC(C)(C)C/C(=N/O)c1ccco1", "enthalpy_above_the_lowest_of_these_kcal_per_mol": 0.0}
{"isomer": "CC(C)(C)C/C(=N\\O)c1ccco1", "enthalpy_above_the_lowest_of_these_kcal_per_mol": 0.2}